Enthalpies of isomers (computed, gas phase, 298.15 K, from a machine-learned potential, ±0.7 kJ/mol):

**C5H10OS**

| isomer | ΔH relative to the lowest isomer listed (kJ/mol) |
| --- | --- |
| C[C@H]1C[C@H]1SCO | 3 |
| C[C@H]1C[C@@H]1SCO | 0 |

**C9H14O**

| isomer | ΔH relative to the lowest isomer listed (kJ/mol) |
| --- | --- |
| C=CC/C=C(/O)CC1CC1 | 7 |
| C=CC/C=C(\O)CC1CC1 | 0 |

**C5H11NSi**

| isomer | ΔH relative to the lowest isomer listed (kJ/mol) |
| --- | --- |
| N/C(=C/[SiH3])C1CC1 | 2 |
| N/C(=C\[SiH3])C1CC1 | 0 |